# Conformers, computed (gas phase, atoms numbered as in the SMILES, hydrogens last, from a machine-learned potential, ±0.4 kJ/mol)

## c1noc(CO[C@@H]2C[C@H]3CCC[C@@H]4CCC[C@@]43C2)n1

conformer	shape	energy above the lowest (kJ/mol)
1	O3-C4-C5-O6 68°; C4-C5-O6-C7 68°; C5-O6-C7-C8 -86°; C8 on C9 axial; C14 on C13 equatorial; C16 on C17 axial; C18 on C17 equatorial	0.00
2	O3-C4-C5-O6 93°; C4-C5-O6-C7 -65°; C5-O6-C7-C8 -153°; C8 on C9 equatorial; C14 on C13 axial; C16 on C17 equatorial; C18 on C17 axial	4.20
3	O3-C4-C5-O6 -78°; C4-C5-O6-C7 -166°; C5-O6-C7-C8 -166°; C8 on C9 equatorial; C14 on C13 axial; C16 on C17 equatorial; C18 on C17 axial	5.79
4	O3-C4-C5-O6 85°; C4-C5-O6-C7 131°; C5-O6-C7-C8 -67°; C8 on C9 equatorial; C14 on C13 axial; C16 on C17 equatorial; C18 on C17 axial	9.65
5	O3-C4-C5-O6 -82°; C4-C5-O6-C7 -78°; C5-O6-C7-C8 -81°	13.49

## C#C[C@@H](O)C(=O)CO

conformer	shape	energy above the lowest (kJ/mol)
1	C2-C3-O4-H11 118°; C2-C3-C5-O6 -124°; C3-C5-C7-O8 176°; C5-C7-O8-H14 4°; hydrogen bond O4-H···O6 2.01 Å; hydrogen bond O8-H···O6 2.07 Å	0.00
2	C2-C3-O4-H11 113°; C2-C3-C5-O6 -120°; C3-C5-C7-O8 14°; C5-C7-O8-H14 -71°; hydrogen bond O4-H···O6 2.00 Å	2.54
3	C2-C3-O4-H11 -41°; C2-C3-C5-O6 84°; C3-C5-C7-O8 176°; C5-C7-O8-H14 2°; hydrogen bond O8-H···O6 2.05 Å	7.75